Conformers of CS(=O)(=O)c1nc[nH]c1C#Cc1c[nH]nc1C#CC(F)F, computed (gas phase, atoms numbered as in the SMILES, hydrogens last, ±0.1 kcal/mol):

| conformer | shape | energy above the lowest (kcal/mol) |
| --- | --- | --- |
| 1 | C1-S2-C5-N6 56° | 0.00 |
| 2 | C1-S2-C5-N6 -68° | 0.18 |
| 3 | C1-S2-C5-N6 56° | 0.39 |
| 4 | C1-S2-C5-N6 -51° | 0.81 |
| 5 | C1-S2-C5-N6 1° | 1.90 |